Reaction thermochemistry, calculated (isolated molecules, 298.15 K, ±0.03 eV)

reaction,type,reaction enthalpy (eV)
CS(=O)CC(=O)CC(N)O ⇌ CS(=O)CC(=O)C=CN + O,loss of water,0.329
CS(=O)CC(=O)CC(N)O + C ⇌ CCC(N)O + CS(=O)CC=O,exchange of groups with methane,0.662
CSC(O)CC(=O)CCN + CN ⇌ CN=C(CCN)CC(O)SC + O,imine formation with methylamine,0.019
CSC(O)CC(=O)CCN + O ⇌ CSC(O)CC(O)(O)CCN,hydration of the carbonyl group,-0.304